## Calculated electron affinities of radicals (gas phase, 298.15 K, from a machine-learned potential, ±0.5 kcal/mol)

radical: anion, electron affinity (kcal/mol)
O=C(O)[C]1CCC(C(=O)O)CC1: O=C(O)[C-]1CCC(C(=O)O)CC1, 40.7
C=N[CH]S(C)=O: C=N[CH-]S(C)=O, 40.8
[CH2]S(=O)CN=C: C=NCS([CH2-])=O, 43.6
[O]C(=O)C1CCC(C(=O)O)CC1: O=C([O-])C1CCC(C(=O)O)CC1, 90.3